Enthalpies of isomers, computed (gas phase, 298.15 K, ±0.011 eV)

**C8H9FO**

| isomer | enthalpy above the lowest of these (eV) |
| --- | --- |
| C#CC/C=C/O[C@@H](F)C=C | 0.000 |
| C#CC/C=C\O[C@@H](F)C=C | 0.002 |

**C13H17N5O**

| isomer | enthalpy above the lowest of these (eV) |
| --- | --- |
| C#Cn1nnc(C[C@@H]2C[C@@H]3[C@@H]4CCC[C@@H]4O[C@@H]3N2)n1 | 0.000 |
| C#Cn1nnc(C[C@@H]2C[C@H]3[C@@H]4CCC[C@H]4O[C@H]3N2)n1 | 0.379 |
| C#Cn1nnc(C[C@@H]2C[C@@H]3[C@H]4CCC[C@@H]4O[C@@H]3N2)n1 | 0.456 |
| C#Cn1nnc(C[C@@H]2C[C@H]3[C@@H]4CCC[C@H]4O[C@@H]3N2)n1 | 1.196 |